A distorted molecule: calculated positions (Å), displacements from the relaxed shape (Å), forces (eV/Å, ±0.009) and work on the way back, half of force times distance (eV); atoms in the order of the SMILES, hydrogens last

CC(C)CBr

14
positions, displacements, forces, work
C 1.32 0.45 0.02 -0.10 -0.01 -0.09 9.67 0.51 5.08 0.71
C 0.12 -0.07 -0.20 0.02 0.11 0.14 -0.92 -6.70 -7.11 0.88
C -0.76 0.93 -0.55 0.17 0.05 0.11 -8.40 4.37 -4.99 0.88
C -0.30 -1.04 0.74 0.06 0.08 -0.02 -0.68 -4.14 3.17 0.22
Br -1.97 -2.05 0.18 -0.07 0.14 -0.05 0.71 0.49 0.30 0.00
H 1.70 1.21 -0.58 -0.09 0.08 0.08 0.44 0.76 -1.82 0.06
H 2.25 -0.33 0.30 0.07 -0.04 -0.01 -2.43 1.73 -1.11 0.11
H 1.26 0.98 0.95 -0.01 -0.06 -0.07 0.14 0.67 1.31 0.07
H 0.37 -0.76 -1.17 0.08 0.02 0.06 -1.26 1.34 1.23 0.00
H -0.63 1.44 -1.72 -0.05 -0.09 -0.26 0.41 -1.02 3.83 0.46
H -1.98 0.38 -1.01 -0.10 -0.06 -0.04 3.33 1.56 2.01 0.25
H -1.01 1.72 0.30 0.11 0.22 0.08 0.55 -1.56 -1.98 0.22
H 0.46 -2.02 0.90 0.06 -0.18 -0.13 -1.90 3.29 -0.03 0.35
H -0.61 -0.44 1.63 0.07 0.13 -0.01 0.33 -1.30 0.10 0.07

Sum of the work: 4.29 eV. Energy above the relaxed shape: 4.49 eV